Calculated enthalpies of isomers (gas phase, 298.15 K):

C8H17BrN2O2S (±0.2 kcal/mol):

isomer: ΔH relative to the lowest isomer listed (kcal/mol)
CN[C@]1(Br)CCCC[C@@H](S(N)(=O)=O)C1: 0.0
CN[C@]1(Br)CCCC[C@H](S(N)(=O)=O)C1: 0.5

C4H8O (±0.15 kcal/mol):

C/C=C/OC: 0.0
C/C=C\OC: 1.1

C19H40N2O2Si (±0.3 kcal/mol):

CC(C)C[Si@](C)(CN[C@@H]1CCCCCCN1)CO[C@H]1CC[C@H]1CO: 0.0
CC(C)C[Si@](C)(CN[C@H]1CCCCCCN1)CO[C@H]1CC[C@H]1CO: 0.3
CC(C)C[Si@](C)(CN[C@H]1CCCCCCN1)CO[C@H]1CC[C@@H]1CO: 5.3
CC(C)C[Si@](C)(CN[C@H]1CCCCCCN1)CO[C@@H]1CC[C@H]1CO: 5.7